Geometry and vibrations (computed, isolated molecules, Å, at the energy minimum)

**OCC[C@H]1N[C@@H]2CCCS[C@H]12, C8H15NOS**

26
OCC[C@H]1N[C@@H]2CCCS[C@H]12 C8H15NOS
O 0.491 2.848 2.177
C -0.255 3.046 0.993
C 0.400 2.400 -0.218
C 0.449 0.886 -0.173
N 0.892 0.257 1.114
C -0.045 -0.878 0.879
C 0.604 -2.061 0.166
C -0.350 -2.813 -0.756
C -0.761 -1.941 -1.931
S -1.783 -0.536 -1.428
C -0.851 0.073 -0.029
H 0.662 1.895 2.215
H -0.320 4.122 0.838
H -1.280 2.679 1.113
H 1.415 2.793 -0.311
H -0.142 2.686 -1.125
H 1.024 0.509 -1.026
H 1.868 -0.019 1.127
H -0.564 -1.211 1.777
H 1.441 -1.698 -0.440
H 1.026 -2.734 0.914
H 0.147 -3.708 -1.136
H -1.239 -3.137 -0.211
H 0.122 -1.591 -2.469
H -1.383 -2.491 -2.635
H -1.566 0.627 0.576

Frequencies (harmonic, cm-1): 49, 79, 137, 148, 201, 237, 304, 326, 359, 389, 408, 449, 530, 570, 660, 680, 689, 768, 814, 827, 866, 915, 928, 938, 957, 974, 986, 1029, 1058, 1067, 1091, 1095, 1122, 1145, 1155, 1189, 1208, 1238, 1245, 1260, 1280, 1295, 1316, 1328, 1355, 1371, 1383, 1387, 1389, 1405, 1421, 1464, 1476, 1486, 1487, 1500, 1526, 2992, 3007, 3019, 3030, 3035, 3040, 3063, 3075, 3081, 3086, 3091, 3099, 3108, 3491, 3653
Zero-point energy: 144.1 kcal/mol
Entropy at 298.15 K (vibrations below 60 cm^-1 counted as 60): 422.6 J/(mol K)
Rotational constants (GHz): 1.885, 0.619, 0.519

**OCC[C@H]1N[C@@H]2CCCS[C@@H]12, C8H15NOS**

26
OCC[C@H]1N[C@@H]2CCCS[C@@H]12 C8H15NOS
O 3.318 -0.672 -1.098
C 2.809 0.360 -1.917
C 1.558 0.997 -1.329
C 0.360 0.071 -1.404
N 0.595 -1.222 -0.628
C -0.135 -0.583 0.516
C -1.086 -1.257 1.463
C -1.724 -0.124 2.290
C -2.412 0.977 1.471
S -1.343 1.902 0.314
C -0.814 0.366 -0.452
H 2.551 -1.195 -0.818
H 3.597 1.106 -2.010
H 2.590 -0.013 -2.926
H 1.761 1.285 -0.296
H 1.315 1.911 -1.878
H 0.089 -0.105 -2.445
H -0.002 -1.938 -1.034
H 0.614 -0.039 1.095
H -0.587 -1.964 2.127
H -1.856 -1.801 0.908
H -2.472 -0.546 2.964
H -0.953 0.332 2.913
H -2.833 1.724 2.142
H -3.234 0.554 0.889
H -1.704 -0.126 -0.858

Frequencies (harmonic, cm-1): 54, 107, 112, 179, 217, 262, 292, 311, 340, 385, 415, 449, 510, 530, 659, 676, 690, 767, 819, 843, 872, 878, 895, 908, 972, 995, 1012, 1036, 1048, 1058, 1088, 1111, 1138, 1157, 1175, 1190, 1219, 1226, 1249, 1272, 1286, 1307, 1313, 1325, 1342, 1354, 1359, 1376, 1394, 1415, 1448, 1468, 1478, 1486, 1494, 1502, 1524, 2976, 3015, 3025, 3037, 3037, 3038, 3058, 3072, 3082, 3088, 3091, 3096, 3110, 3472, 3634
Zero-point energy: 144.1 kcal/mol
Entropy at 298.15 K (vibrations below 60 cm^-1 counted as 60): 420.7 J/(mol K)
Rotational constants (GHz): 1.857, 0.605, 0.506

**C[C@H](CN(C)C)[C@H]1CC[C@@H](C=O)C1, C11H21NO**

34
C[C@H](CN(C)C)[C@H]1CC[C@@H](C=O)C1 C11H21NO
C -0.962 0.744 -1.834
C -0.415 0.407 -0.452
C 0.222 1.636 0.192
N -0.644 2.806 0.226
C -1.775 2.598 1.111
C 0.113 3.965 0.660
C 0.593 -0.739 -0.515
C 1.159 -1.199 0.830
C 1.789 -2.550 0.507
C 0.787 -3.201 -0.449
C -0.195 -4.103 0.254
O -0.190 -4.359 1.433
C 0.007 -2.031 -1.114
H -1.661 1.576 -1.781
H -1.468 -0.110 -2.281
H -0.148 1.042 -2.499
H -1.241 0.063 0.181
H 1.111 1.903 -0.389
H 0.564 1.385 1.210
H -1.458 2.352 2.138
H -2.376 3.505 1.147
H -2.405 1.791 0.744
H -0.532 4.842 0.665
H 0.530 3.838 1.672
H 0.936 4.146 -0.029
H 1.434 -0.420 -1.144
H 1.869 -0.497 1.264
H 0.340 -1.333 1.544
H 2.740 -2.399 -0.005
H 1.964 -3.166 1.386
H 1.274 -3.816 -1.209
H -0.980 -4.526 -0.402
H -1.057 -2.094 -0.864
H 0.077 -2.055 -2.199

Frequencies (harmonic, cm-1): 18, 40, 69, 94, 103, 118, 153, 204, 239, 251, 265, 273, 302, 346, 356, 376, 400, 425, 466, 531, 573, 630, 684, 798, 832, 870, 882, 901, 907, 930, 960, 984, 994, 1022, 1044, 1062, 1070, 1084, 1109, 1121, 1132, 1153, 1162, 1180, 1198, 1207, 1222, 1254, 1286, 1297, 1306, 1308, 1324, 1328, 1347, 1351, 1363, 1374, 1398, 1408, 1420, 1421, 1443, 1469, 1488, 1492, 1494, 1496, 1499, 1506, 1508, 1510, 1511, 1519, 1778, 2905, 2925, 2930, 2936, 2991, 3008, 3016, 3028, 3030, 3039, 3044, 3059, 3074, 3083, 3103, 3106, 3109, 3122, 3123, 3129, 3132
Zero-point energy: 193.7 kcal/mol
Entropy at 298.15 K (vibrations below 60 cm^-1 counted as 60): 501.7 J/(mol K)
Rotational constants (GHz): 1.646, 0.341, 0.333

**C[C@H](CN(C)C)[C@@H]1CC[C@H](C=O)C1, C11H21NO**

34
C[C@H](CN(C)C)[C@@H]1CC[C@H](C=O)C1 C11H21NO
C -1.767 0.412 1.393
C -0.707 0.184 0.323
C -1.190 -0.835 -0.707
N -2.467 -0.507 -1.324
C -2.916 -1.621 -2.138
C -2.369 0.688 -2.144
C 0.615 -0.284 0.927
C 1.192 0.658 1.987
C 2.655 0.239 2.077
C 3.045 0.037 0.598
C 3.564 1.352 0.073
O 3.029 2.037 -0.765
C 1.760 -0.430 -0.103
H -2.718 0.682 0.940
H -1.471 1.201 2.083
H -1.924 -0.502 1.970
H -0.502 1.133 -0.184
H -0.415 -0.972 -1.481
H -1.311 -1.798 -0.202
H -3.888 -1.392 -2.571
H -3.015 -2.512 -1.519
H -2.217 -1.846 -2.960
H -1.603 0.590 -2.930
H -3.330 0.874 -2.622
H -2.124 1.553 -1.532
H 0.444 -1.256 1.404
H 1.122 1.691 1.631
H 0.677 0.598 2.943
H 3.290 0.964 2.589
H 2.740 -0.709 2.610
H 3.869 -0.675 0.511
H 4.503 1.693 0.549
H 1.575 0.208 -0.967
H 1.853 -1.454 -0.461

Frequencies (harmonic, cm-1): 18, 44, 52, 80, 105, 123, 184, 210, 240, 259, 269, 286, 298, 343, 355, 380, 397, 422, 466, 527, 595, 623, 684, 807, 835, 873, 878, 902, 920, 931, 960, 975, 985, 1006, 1042, 1062, 1070, 1074, 1111, 1123, 1133, 1152, 1173, 1176, 1198, 1200, 1216, 1259, 1269, 1302, 1306, 1309, 1323, 1342, 1344, 1348, 1367, 1378, 1400, 1408, 1418, 1420, 1443, 1469, 1491, 1493, 1494, 1496, 1500, 1506, 1509, 1509, 1511, 1518, 1777, 2909, 2922, 2930, 2936, 2992, 3016, 3027, 3029, 3039, 3042, 3053, 3060, 3073, 3083, 3091, 3103, 3109, 3112, 3121, 3130, 3132
Zero-point energy: 193.8 kcal/mol
Entropy at 298.15 K (vibrations below 60 cm^-1 counted as 60): 501.3 J/(mol K)
Rotational constants (GHz): 1.380, 0.398, 0.360

**O/N=C\OCCc1ccncn1, C7H9N3O2**

21
O/N=C\OCCc1ccncn1 C7H9N3O2
O -0.867 0.618 -3.257
N 0.196 1.193 -2.542
C -0.145 1.449 -1.343
O -1.370 1.234 -0.839
C -1.483 1.365 0.578
C -1.358 0.007 1.249
C 0.001 -0.587 1.027
C 0.202 -1.719 0.250
C 1.509 -2.155 0.090
N 2.546 -1.530 0.649
C 2.243 -0.449 1.368
N 1.032 0.060 1.587
H -0.472 0.495 -4.122
H 0.608 1.884 -0.698
H -2.465 1.793 0.764
H -0.719 2.046 0.957
H -2.129 -0.656 0.862
H -1.516 0.140 2.320
H -0.624 -2.232 -0.219
H 1.737 -3.029 -0.506
H 3.073 0.073 1.825

Frequencies (harmonic, cm-1): 22, 32, 70, 73, 134, 210, 254, 363, 367, 393, 398, 451, 516, 560, 602, 684, 732, 783, 812, 842, 881, 921, 942, 982, 990, 1008, 1021, 1062, 1074, 1101, 1178, 1186, 1212, 1243, 1264, 1317, 1341, 1357, 1388, 1395, 1412, 1423, 1476, 1507, 1516, 1604, 1632, 1734, 3057, 3059, 3116, 3131, 3181, 3190, 3190, 3212, 3850
Zero-point energy: 103.6 kcal/mol
Entropy at 298.15 K (vibrations below 60 cm^-1 counted as 60): 438.8 J/(mol K)
Rotational constants (GHz): 1.399, 0.704, 0.575

**CN/C(=C\[C@]1(C(=O)O)C[C@H]2COCC[C@@]2(CO)O1)c1cnsc1, C15H20N2O5S**

43
CN/C(=C\[C@]1(C(=O)O)C[C@H]2COCC[C@@]2(CO)O1)c1cnsc1 C15H20N2O5S
C -1.524 2.834 1.960
N -0.799 1.902 1.097
C 0.333 1.264 1.628
C 0.643 -0.033 1.440
C -0.178 -1.065 0.699
C -0.994 -1.865 1.704
O -2.190 -1.885 1.795
O -0.176 -2.563 2.520
C 0.719 -1.972 -0.158
C 0.802 -1.166 -1.447
C 1.269 -1.937 -2.671
O 0.339 -2.918 -3.084
C -0.880 -2.306 -3.465
C -1.546 -1.646 -2.269
C -0.627 -0.635 -1.582
C -0.717 0.726 -2.260
O 0.166 1.686 -1.733
O -1.081 -0.462 -0.221
C 1.302 2.133 2.322
C 2.013 1.782 3.501
N 2.877 2.664 3.961
S 2.869 3.979 2.976
C 1.693 3.385 1.910
H -2.384 3.204 1.409
H -1.874 2.363 2.882
H -0.898 3.681 2.223
H -1.419 1.210 0.696
H 1.592 -0.381 1.825
H -0.747 -3.028 3.144
H 1.683 -2.149 0.311
H 0.235 -2.933 -0.337
H 1.464 -0.310 -1.296
H 2.200 -2.461 -2.460
H 1.452 -1.237 -3.496
H -1.510 -3.094 -3.870
H -0.688 -1.578 -4.263
H -1.812 -2.416 -1.545
H -2.474 -1.155 -2.571
H -1.758 1.062 -2.196
H -0.470 0.615 -3.317
H -0.139 1.923 -0.845
H 1.879 0.853 4.038
H 1.354 3.931 1.045

Frequencies (harmonic, cm-1): 12, 29, 38, 54, 66, 74, 94, 110, 136, 151, 155, 170, 175, 195, 217, 235, 263, 281, 295, 336, 358, 369, 379, 405, 419, 474, 485, 507, 511, 553, 557, 592, 616, 627, 637, 670, 675, 692, 696, 731, 753, 781, 803, 807, 817, 824, 863, 872, 880, 903, 909, 917, 933, 952, 967, 989, 1013, 1038, 1054, 1066, 1087, 1100, 1113, 1125, 1134, 1144, 1160, 1169, 1172, 1190, 1196, 1234, 1242, 1248, 1262, 1268, 1283, 1296, 1300, 1334, 1341, 1363, 1370, 1382, 1389, 1397, 1398, 1407, 1423, 1428, 1458, 1472, 1483, 1492, 1496, 1503, 1504, 1506, 1515, 1530, 1564, 1697, 1828, 2986, 2988, 3008, 3021, 3044, 3059, 3068, 3083, 3099, 3101, 3112, 3114, 3132, 3150, 3188, 3202, 3238, 3523, 3656, 3770
Zero-point energy: 219.8 kcal/mol
Entropy at 298.15 K (vibrations below 60 cm^-1 counted as 60): 637.1 J/(mol K)
Rotational constants (GHz): 0.416, 0.149, 0.136